Bonds broken and formed (computed, isolated molecules, 298.15 K, bond dissociation enthalpies in kJ/mol, ±2 kJ/mol)

Cc1ccc(C(O)(O)CC(N)=O)cc1 + Cl → NCl + Cc1ccc(C(O)(O)CC=O)cc1; broken N-C in Cc1ccc(C(O)(O)CC(N)=O)cc1 424.9, Cl-H in Cl 431.1; formed N-Cl in NCl 256.4, C-H in Cc1ccc(C(O)(O)CC=O)cc1 375.4; ΔH 856.0 - 631.8 = 224.2 kJ/mol

C#Cc1cc(C(C)C)no1 + [H][H] → C#C + CC(C)c1ccon1; broken C-C in C#Cc1cc(C(C)C)no1 601.3, H-H in [H][H] 435.4; formed C-H in C#C 557.2, C-H in CC(C)c1ccon1 494.0; ΔH 1036.7 - 1051.2 = -14.5 kJ/mol

NC=CCCN + CCl → C + NC=CCC(N)Cl; broken H-C in NC=CCCN 389.2, C-Cl in CCl 349.7; formed H-C in C 438.0, C-Cl in NC=CCC(N)Cl 351.9; ΔH 738.9 - 789.9 = -51.0 kJ/mol

Fc1ccc(CCCCl)cc1 + N → NCl + CCCc1ccc(F)cc1; broken Cl-C in Fc1ccc(CCCCl)cc1 359.7, N-H in N 448.6; formed Cl-N in NCl 256.4, C-H in CCCc1ccc(F)cc1 424.8; ΔH 808.3 - 681.2 = 127.1 kJ/mol